# Computed reaction enthalpies from bond strengths (gas phase, 298.15 K, bond dissociation enthalpies in kcal/mol, ±0.5 kcal/mol)

NN1CCC(S)CC1 + N → NN + SC1CCNCC1
Broken: N-N in NN1CCC(S)CC1 63.2, N-H in N 107.2
Formed: N-N in NN 65.4, N-H in SC1CCNCC1 95.7
ΔH = 170.4 - 161.1 = 9.3 kcal/mol

O=C(O)C1CCN(C(=O)O)CC1 + ClCl → O=C(O)Cl + O=C(O)C1CCN(Cl)CC1
Broken: C-N in O=C(O)C1CCN(C(=O)O)CC1 97.7, Cl-Cl in ClCl 57.8
Formed: C-Cl in O=C(O)Cl 84.1, N-Cl in O=C(O)C1CCN(Cl)CC1 59.5
ΔH = 155.5 - 143.6 = 11.9 kcal/mol

O=C(O)C1CCN(F)CC1 + ClCl → O=C(O)Cl + FN1CCC(Cl)CC1
Broken: C-C in O=C(O)C1CCN(F)CC1 91.5, Cl-Cl in ClCl 57.8
Formed: C-Cl in O=C(O)Cl 84.1, C-Cl in FN1CCC(Cl)CC1 85.3
ΔH = 149.3 - 169.4 = -20.1 kcal/mol